Computed bond dissociation enthalpy by substituent (isolated molecules, 298.15 K, from a machine-learned potential, ±0.5 kcal/mol)

substituent: molecule | product | bond dissociation enthalpy (kcal/mol)
- H: COCOCC(=O)O | COC[O] + [CH2]C(=O)O | 79.0
- carboxymethyl: O=C(O)CCOCOCC(=O)O | [O]COCCC(=O)O + [CH2]C(=O)O | 79.2
- trimethylsilyl: C[Si](C)(C)COCOCC(=O)O | C[Si](C)(C)COC[O] + [CH2]C(=O)O | 79.1
- 2-oxopropyl: CC(=O)CCOCOCC(=O)O | CC(=O)CCOC[O] + [CH2]C(=O)O | 78.4
- dimethylphosphino: CP(C)COCOCC(=O)O | CP(C)COC[O] + [CH2]C(=O)O | 79.2
- 2-furyl: O=C(O)COCOCc1ccco1 | [CH2]C(=O)O + [O]COCc1ccco1 | 79.0

- acetamido: C#CCN(C)C(=O)CNC(C)=O | C#CCN(C)[C]=O + [CH2]NC(C)=O | 81.5
- formyl: C#CCN(C)C(=O)CC=O | C#CCN(C)[C]=O + [CH2]C=O | 77.9
- H: C#CCN(C)C(C)=O | C#CCN(C)[C]=O + [CH3] | 86.4
- cyano: C#CCN(C)C(=O)CC#N | C#CCN(C)[C]=O + [CH2]C#N | 76.7
- methoxy: C#CCN(C)C(=O)COC | C#CCN(C)[C]=O + [CH2]OC | 80.9
- dimethylamino: C#CCN(C)C(=O)CN(C)C | C#CCN(C)[C]=O + [CH2]N(C)C | 77.7
- methylsulfonyl: C#CCN(C)C(=O)CS(C)(=O)=O | C#CCN(C)[C]=O + [CH2]S(C)(=O)=O | 89.1
- nitro: C#CCN(C)C(=O)C[N+](=O)[O-] | C#CCN(C)[C]=O + [CH2][N+](=O)[O-] | 82.0
- chloromethyl: C#CCN(C)C(=O)CCCl | C#CCN(C)[C]=O + [CH2]CCl | 85.6
- tert-butyl: C#CCN(C)C(=O)CC(C)(C)C | C#CCN(C)[C]=O + [CH2]C(C)(C)C | 85.2
- isopropyl: C#CCN(C)C(=O)CC(C)C | C#CCN(C)[C]=O + [CH2]C(C)C | 86.0
- chloro: C#CCN(C)C(=O)CCl | C#CCN(C)[C]=O + [CH2]Cl | 81.4